# Geometry (computed, isolated molecules, Å, at the energy minimum)

36
C10H19F2NO3S
H 0.45 3.59 0.19
C 0.17 -2.63 -0.47
C -2.13 -2.54 0.48
H 2.47 3.13 -1.11
H 0.33 -3.55 0.09
F -1.66 -0.97 -1.77
H -1.91 -0.75 2.56
H 2.60 1.50 -1.83
H -2.56 -2.84 -0.47
C 0.38 1.39 0.23
C -0.14 2.76 -0.19
O 2.60 0.04 0.56
H -1.18 2.87 0.14
S 2.14 1.41 0.49
H 0.81 -1.05 1.50
H -1.64 1.48 -2.02
H -0.02 1.08 1.20
H -2.89 -1.95 1.01
C -0.20 -1.44 1.65
C -0.83 -1.76 0.29
H -0.21 -2.90 -1.46
O -0.06 2.75 -1.61
H 1.13 -2.14 -0.58
C -0.55 1.47 -2.00
F -2.18 0.19 0.00
O 2.40 2.30 1.58
H 3.92 2.11 -0.79
C -0.05 0.47 -0.92
N -0.94 -0.48 2.46
C -1.15 -0.51 -0.56
H -1.92 -3.43 1.07
H 0.80 -0.11 -1.29
C 2.84 2.12 -0.97
H -0.17 1.25 -2.99
H -0.09 -2.41 2.14
H -0.55 -0.44 3.39

Structure: CC(C)(CN)C(F)(F)[C@H]1COC[C@@H]1S(C)(=O)=O

17
C6H7BF2S
F 1.31 0.10 3.96
H 0.93 -1.67 0.21
S -0.93 1.62 -0.83
C -1.22 0.24 -2.96
H 0.05 0.98 1.90
C 0.81 0.24 1.66
C -0.49 -0.56 -2.07
C 1.03 -0.64 2.85
H -1.51 -0.05 -3.96
H 1.75 0.79 1.48
C -0.24 0.04 -0.84
C -1.52 1.47 -2.42
B 0.51 -0.56 0.34
H -0.15 -1.56 -2.29
H 1.83 -1.37 2.72
H -2.07 2.27 -2.88
F -0.11 -1.33 3.13

Structure: FC(F)CBc1cccs1